Computed reaction enthalpies from bond strengths (gas phase, 298.15 K, bond dissociation enthalpies in kcal/mol, from a machine-learned potential, ±0.5 kcal/mol)

CC=NOC(C)=O + N → CC(=O)ON + CC=N
Broken: O-N in CC=NOC(C)=O 50.5, N-H in N 107.2
Formed: O-N in CC(=O)ON 57.0, N-H in CC=N 89.1
ΔH = 157.7 - 146.1 = 11.6 kcal/mol